**Computed binding of pairs of molecules (gas phase, best geometry found, against the relaxed molecules far apart, ±0.1 kcal/mol)**

pair: interaction energy (kcal/mol) | closest contact
S[C@@H]1CS1 with c1ccncc1: -4.3 | H···N 2.32 Å